Bond dissociation enthalpies, calculated (gas phase, 298.15 K, ±0.5 kcal/mol)

**CC(=CC(F)F)S(C)(=O)=O**

| bond | radicals formed | bond dissociation enthalpy (kcal/mol) |
| --- | --- | --- |
| C-H | CC(=[C]C(F)F)S(C)(=O)=O + [H] (hydrogen atom) | 109.9 |
| C-H | [CH2]S(=O)(=O)C(C)=CC(F)F + [H] (hydrogen atom) | 104.4 |
| C-C | [CH3] (methyl radical) + CS(=O)(=O)[C]=CC(F)F | 103.1 |
| C-F | CC(=C[CH]F)S(C)(=O)=O + [F] (fluorine atom) | 102.1 |
| C-C | [CH]=C(C)S(C)(=O)=O + F[CH]F | 101.7 |
| C-H | [CH2]C(=CC(F)F)S(C)(=O)=O + [H] (hydrogen atom) | 88.6 |
| C-H | CC(=C[C](F)F)S(C)(=O)=O + [H] (hydrogen atom) | 87.4 |
| C-S | C[C]=CC(F)F + C[S](=O)=O | 75.5 |
| C-S | CC(=CC(F)F)[S](=O)=O + [CH3] (methyl radical) | 72.0 |

**C=CCOCOCS(C)(=O)=O**

| bond | radicals formed | bond dissociation enthalpy (kcal/mol) |
| --- | --- | --- |
| C-H | [CH]=CCOCOCS(C)(=O)=O + [H] (hydrogen atom) | 111.4 |
| C-H | C=[C]COCOCS(C)(=O)=O + [H] (hydrogen atom) | 109.3 |
| C-H | [CH2]S(=O)(=O)COCOCC=C + [H] (hydrogen atom) | 105.1 |
| C-H | C=CCO[CH]OCS(C)(=O)=O + [H] (hydrogen atom) | 99.0 |
| C-C | [CH]=C (vinyl radical) + [CH2]OCOCS(C)(=O)=O | 98.3 |
| C-H | C=CCOCO[CH]S(C)(=O)=O + [H] (hydrogen atom) | 97.4 |
| C-O | [CH2]OCC=C + CS(=O)(=O)C[O] | 91.9 |
| C-O | C=CC[O] + [CH2]OCS(C)(=O)=O | 91.2 |
| C-O | C=CCOC[O] + [CH2]S(C)(=O)=O | 86.4 |
| C-H | C=C[CH]OCOCS(C)(=O)=O + [H] (hydrogen atom) | 82.7 |
| C-S | C=CCOCOC[S](=O)=O + [CH3] (methyl radical) | 71.3 |
| C-O | [CH2]C=C (allyl radical) + CS(=O)(=O)COC[O] | 69.7 |
| C-S | [CH2]OCOCC=C + C[S](=O)=O | 68.1 |